Calculated reaction thermochemistry (isolated molecules, 298.15 K, from a machine-learned potential, ±2 kJ/mol)

| reaction | type | heat of reaction (kJ/mol) | Gibbs energy of reaction (kJ/mol) |
| --- | --- | --- | --- |
| COC(=O)OCCc1ccccc1 + water (O) → methanol (CO) + O=C(O)OCCc1ccccc1 | hydrolysis of the C(=O)-O bond | 19.3 | 13.9 |
| COC(=O)OCCl + water (O) → COC(=O)O + OCCl | hydrolysis of the C(=O)-O bond | 1.4 | -3.7 |
| COC(=O)OCF + chlorine (ClCl) → COC(=O)OC(F)Cl + hydrogen chloride (Cl) | chlorination of a saturated carbon | -117.2 | -115.2 |
| COC(=O)OCN + chlorine (ClCl) → COC(=O)OC(N)Cl + hydrogen chloride (Cl) | chlorination of a saturated carbon | -124.9 | -122.0 |
| COC(=O)OCNC(C)=O + water (O) → acetic acid (CC(=O)O) + COC(=O)OCN | hydrolysis of the C(=O)-N bond | 15.9 | 8.9 |
| COC(=O)OCO + water (O) → methanol (CO) + O=C(O)OCO | hydrolysis of the C(=O)-O bond | 20.0 | 15.4 |